A relaxed molecule, computed positions (Å). Atoms in no particular order

Positions:
H1 5.491 -0.420 0.010
C2 -1.564 -0.198 -0.135
N3 4.979 0.311 -0.453
H4 -1.062 -0.512 -1.053
H5 3.074 1.359 -1.970
C6 3.137 -0.170 1.048
H7 -3.902 -2.739 -0.163
O8 -3.210 1.578 -0.908
H9 -1.220 2.733 0.772
C10 0.882 0.517 0.487
H11 -2.874 -1.009 1.368
C12 -2.232 1.170 -0.324
O13 -4.578 -0.908 -0.619
H14 1.434 -0.477 2.304
N15 -1.294 1.784 0.446
C16 1.368 1.031 -0.716
H17 -4.255 -0.044 -0.908
C18 2.714 0.948 -1.036
H19 0.687 1.508 -1.408
H20 3.824 -0.630 1.746
H21 -1.742 -2.165 0.666
H22 5.193 0.345 -1.435
C23 -3.490 -1.798 -0.524
C24 -2.402 -1.324 0.435
C25 1.786 -0.078 1.362
H26 -0.738 0.281 1.859
H27 -3.047 -1.990 -1.509
C28 -0.577 0.555 0.815
C29 3.617 0.341 -0.157

Bonds of each atom but hydrogen, with their lengths:
C2: H4 1.092, C12 1.534, C24 1.515, C28 1.563
N3: H1 1.005, H22 1.006, C29 1.394
C6: H20 1.082, C25 1.390, C29 1.394
O8: C12 1.210
C10: C16 1.396, C25 1.392, C28 1.496
C12: C2 1.534, O8 1.210, N15 1.360
O13: H17 0.967, C23 1.409
N15: H9 1.006, C12 1.360, C28 1.470
C16: C10 1.396, C18 1.386, H19 1.082
C18: H5 1.082, C16 1.386, C29 1.399
C23: H7 1.089, O13 1.409, C24 1.526, H27 1.097
C24: C2 1.515, H11 1.092, H21 1.094, C23 1.526
C25: C6 1.390, C10 1.392, H14 1.082
C28: C2 1.563, C10 1.496, N15 1.470, H26 1.091
C29: N3 1.394, C6 1.394, C18 1.399

Double bond: O8=C12
Aromatic bonds: C6:C25, C6:C29, C10:C16, C10:C25, C16:C18, C18:C29

SMILES: Nc1ccc([C@H]2NC(=O)[C@@H]2CCO)cc1

Atoms in the order of the SMILES: N3, C29, C6, C25, C10, C28, N15, C12, O8, C2, C24, C23, O13, C16, C18